# Geometry, calculated (isolated molecules, Å, at the energy minimum)

24
C9H12N2O
H 2.25 -1.03 -1.89
N -0.49 3.22 0.47
H -0.28 3.10 -0.51
H -2.19 2.07 0.27
N 1.38 -1.30 -2.32
O -1.15 1.57 -1.87
H -1.66 2.30 1.93
H -1.04 -0.38 -2.30
H 1.05 -3.00 -1.05
H -0.35 -2.36 -1.88
H 1.60 -1.85 -3.14
C -1.31 2.10 0.91
H 0.85 -1.31 3.19
C -0.62 0.75 0.92
C 0.51 -0.95 2.23
H -0.35 0.84 3.04
C 0.58 -2.08 -1.38
C -0.39 -0.01 -0.24
H 1.26 -2.64 1.14
C -0.16 0.26 2.14
H 0.38 3.23 0.98
C -0.89 0.42 -1.57
C 0.28 -1.25 -0.15
C 0.73 -1.70 1.08
SMILES: NCc1cccc(CN)c1C=O

24
C10H12ClN
C 2.52 0.86 -0.51
H -2.05 1.46 -2.91
H -1.33 -0.13 2.71
C -2.46 -0.22 -1.63
C -0.53 1.17 -1.43
H 1.18 1.55 1.07
C 1.26 0.79 0.30
H 3.21 1.66 -0.30
C -0.04 0.43 -0.35
H 0.27 0.05 2.58
C -0.47 -1.41 1.37
H 2.45 0.58 -1.55
N -0.46 -0.64 2.61
H -3.39 -0.48 -2.12
H 2.17 -1.22 0.11
H 2.92 -0.20 1.41
C -1.72 0.86 -2.07
C -0.84 -0.63 0.12
H -1.20 -2.22 1.49
H 0.50 -1.88 1.27
C 2.34 -0.23 0.50
H -2.62 -1.77 -0.16
Cl 0.33 2.57 -1.99
C -2.03 -0.95 -0.53
SMILES: NCc1cccc(Cl)c1C1CC1

22
C8H11FN2
H -0.73 -2.21 0.02
H -0.17 -0.97 -2.56
H -0.31 3.51 1.32
C 0.43 1.49 1.31
C -0.93 -1.44 -0.72
H 0.80 -1.80 1.40
C -0.42 2.51 0.91
C -0.72 -0.08 -0.12
H -0.15 -2.57 -2.25
H 1.78 -0.55 2.14
F -2.53 0.73 -1.39
C -1.55 0.97 -0.49
N 2.36 -1.11 0.22
N 0.01 -1.66 -1.84
H 1.22 1.70 2.02
H 2.88 -0.25 0.07
C 1.31 -0.86 1.20
H 1.92 -1.34 -0.67
H -2.12 3.02 -0.34
C 0.30 0.20 0.80
C -1.43 2.26 -0.00
H -1.97 -1.54 -1.03
SMILES: NCc1cccc(F)c1CN

21
C8H8F3NS
H 2.50 -1.73 2.72
H -2.42 0.37 -0.77
H 3.02 -1.47 0.70
H -1.43 2.51 -0.51
C 0.78 -0.27 -1.52
C -1.52 0.64 -1.31
H 2.79 -1.01 -1.69
S 1.29 -1.20 2.92
C 1.04 -0.80 1.21
N -1.47 2.09 -1.43
C -0.29 0.01 -0.67
C 1.96 -0.79 -1.03
C -1.35 0.03 1.58
F -2.37 -0.79 1.30
C -0.15 -0.25 0.70
C 2.09 -1.05 0.32
F -1.10 -0.10 2.88
H -1.61 0.22 -2.31
H 0.67 -0.08 -2.58
H -0.63 2.37 -1.92
F -1.80 1.29 1.41
SMILES: NCc1cccc(S)c1C(F)(F)F

27
C13H12ClN
C -1.76 0.43 -2.59
H -0.58 3.35 -0.37
C -1.22 2.75 -2.33
C -0.92 2.53 -0.99
C -1.64 1.70 -3.14
C 1.38 -0.34 0.97
H -1.63 -1.26 2.16
H 2.02 -3.50 1.97
C -0.59 -1.33 1.89
H -0.19 1.90 1.41
C 0.12 -2.50 2.12
C -1.04 1.26 -0.44
H 3.82 -2.50 0.75
C 0.03 -0.23 1.31
C 2.12 -1.50 1.19
C -1.46 0.21 -1.25
H -2.09 -0.40 -3.21
H -1.87 1.87 -4.18
H 3.80 -0.90 0.23
H -1.11 3.74 -2.75
H -1.54 -0.79 -0.84
C -0.74 1.03 1.03
H -1.68 0.98 1.58
C 1.46 -2.59 1.78
Cl 2.20 1.01 0.24
N 3.48 -1.57 0.91
H -0.37 -3.35 2.58
SMILES: Nc1cccc(Cc2ccccc2)c1Cl

23
C9H9F3O2
O -2.93 1.58 0.34
H 2.01 -2.03 0.93
H -3.03 0.49 -1.34
F 0.29 -1.34 2.29
C 1.26 -0.30 -0.14
H -1.29 1.60 -2.37
H 2.16 -0.29 2.41
C 0.78 1.10 -2.06
C -0.65 -1.01 1.40
C -1.03 0.38 -0.63
H 3.19 -1.16 -0.04
H -2.88 -0.49 0.11
C 2.34 -1.03 0.63
O 2.84 -0.30 1.73
H -2.59 1.50 1.23
C 1.68 0.41 -1.26
F -1.28 -2.14 1.07
C -0.11 -0.29 0.19
C -2.53 0.42 -0.38
F -1.53 -0.25 2.08
C -0.57 1.08 -1.75
H 2.73 0.41 -1.51
H 1.13 1.65 -2.93
SMILES: OCc1cccc(CO)c1C(F)(F)F